# Deprotonation enthalpies (calculated, gas phase, 298.15 K, ±2 kJ/mol)

## O=P(O)(O)Oc1cccc(-c2ccncc2)c1

ion formed	atom	deprotonation enthalpy (kJ/mol)
O=P([O-])(O)Oc1cccc(-c2ccncc2)c1	O	1330

## CC(C)c1ccncc1CN

ion formed	atom	deprotonation enthalpy (kJ/mol)
CC(C)c1ccncc1C[NH-]	N	1610

## C#CCCSCC1CC1

ion formed	atom	deprotonation enthalpy (kJ/mol)
[C-]#CCCSCC1CC1	C	1561

## CC(C)c1cc(C(C)(C)C)n[nH]1

ion formed	atom	deprotonation enthalpy (kJ/mol)
CC(C)c1cc(C(C)(C)C)n[n-]1	N	1473

## CC(=O)CC(=O)N(C)COC(C)=O

ion formed	atom	deprotonation enthalpy (kJ/mol)
CC(=O)[CH-]C(=O)N(C)COC(C)=O	C	1434
[CH2-]C(=O)CC(=O)N(C)COC(C)=O	C	1486
[CH2-]C(=O)OCN(C)C(=O)CC(C)=O	C	1486

## Cc1ccc(C=CC(=O)O)cc1

ion formed	atom	deprotonation enthalpy (kJ/mol)
Cc1ccc(C=CC(=O)[O-])cc1	O	1435

## CC(C)OC(=O)CC(C)(C)C

ion formed	atom	deprotonation enthalpy (kJ/mol)
CC(C)OC(=O)[CH-]C(C)(C)C	C	1544

## O=C(O)C1CC1B(O)O

ion formed	atom	deprotonation enthalpy (kJ/mol)
O=C([O-])C1CC1B(O)O	O	1386
O=C(O)C1CC1B([O-])O	O	1479
O=C(O)[C-]1CC1B(O)O	C	1566

## CCNCS

ion formed	atom	deprotonation enthalpy (kJ/mol)
CCNC[S-]	S	1472